## Conformers of CC(=O)[C@@H]1CCC[C@@H]2CC[C@H](OC(F)(F)F)C[C@H]2CC1, calculated (isolated molecules, atoms numbered as in the SMILES, hydrogens last, from a machine-learned potential, ±0.004 eV)

conformer: shape, ΔE (eV)
- 1: C1-C2-C4-C5 -169°; C10-C11-O12-C13 113°; C11-O12-C13-F14 -59°; C7 on C8 equatorial; O12 on C11 axial; C19 on C18 equatorial, 0.000
- 2: C1-C2-C4-C5 64°; C10-C11-O12-C13 130°; C11-O12-C13-F14 58°; C7 on C8 equatorial; O12 on C11 axial; C19 on C18 equatorial, 0.002
- 3: C1-C2-C4-C5 62°; C10-C11-O12-C13 120°; C11-O12-C13-F14 -180°; C7 on C8 equatorial; O12 on C11 axial; C19 on C18 equatorial, 0.003
- 4: C1-C2-C4-C5 84°; C10-C11-O12-C13 173°; C11-O12-C13-F14 -41°; C7 on C8 equatorial; O12 on C11 axial; C19 on C18 equatorial, 0.023
- 5: C1-C2-C4-C5 -168°; C10-C11-O12-C13 171°; C11-O12-C13-F14 -43°; C7 on C8 equatorial; O12 on C11 axial; C19 on C18 equatorial, 0.024